Enthalpies of isomers (calculated, gas phase, 298.15 K):

C15H17N3O2 (±0.9 kcal/mol)

isomer	enthalpy above the lowest of these (kcal/mol)
CC(C)c1ccccc1NCc1cncnc1C(=O)O	0.0
CC(=O)c1ncncc1[C@H](O)c1ncccc1C(C)C	12.2
O=C[C@H]1OCCC[C@@H]1NCc1ccc2nccnc2c1	28.7
CCC(=Cc1ccccc1NC(=O)c1ncno1)CC	34.1
CC(=O)Cc1ccnc2c1CC[C@H]2N(C)c1ccon1	46.0
O=[N+]([O-])[C@H]1Cc2c[nH]c(CCCc3ccccc3)c2N1	75.9

C7H15NO2 (±0.5 kcal/mol)

isomer	enthalpy above the lowest of these (kcal/mol)
CNC(=O)OCC(C)(C)C	0.0
CCC[C@H](O)CNC(C)=O	4.8
COC(=O)C(C)(C)CCN	11.2
CC(=O)OCCCCCN	12.4
CN(C)CCCCC(=O)O	14.1
COCCCCNC(C)=O	18.0
NC[C@H]1CCC[C@@H](CO)O1	23.3
COC(=O)CCCN(C)C	23.6
CO[C@](N)(O)CC1CCC1	37.1
N[C@H](CCO)[C@H]1CC[C@@H]1O	39.8
CCC/C(=N\COC)OC	41.9
COCN(C)/C=C/CCO	52.4

C6H7N3O2 (±0.2 kcal/mol)

isomer	enthalpy above the lowest of these (kcal/mol)
N#CCCC(=O)/N=C/C(N)=O	0.0
N#CCCC(=O)/N=C\C(N)=O	1.4

C9H16OSi (±0.5 kcal/mol)

isomer	enthalpy above the lowest of these (kcal/mol)
C[Si](C)(C)[C@H]1CC=CC(=O)C1	0.0
C[Si](C)(C)CCc1ccco1	5.1
CC#CCC(=O)C[Si](C)(C)C	26.0
CC#CC[C@H](C=O)[Si](C)(C)C	32.7
CC#C[C@H](C=O)C[Si](C)(C)C	35.0
C#CCC[C@H](C=O)[Si](C)(C)C	35.6
C#CC[C@H](C=O)C[Si](C)(C)C	38.6
C#CC[C@H](CC=O)[Si](C)(C)C	39.1

C6H9N3O (±0.2 kcal/mol)

isomer	enthalpy above the lowest of these (kcal/mol)
CN(C)[C@H]1C(=O)N[C@@H]1C#N	0.0
CN(C)[C@H]1C(=O)N[C@H]1C#N	1.1

C5H10N2O3 (±0.5 kcal/mol)

isomer	enthalpy above the lowest of these (kcal/mol)
CC(=O)NCOCC(N)=O	0.0
CN(CC(=O)O)C(=O)CN	3.0
CON1CC[C@H]([N+](=O)[O-])C1	121.7

C8H8ClNO2S (±0.2 kcal/mol)

isomer	enthalpy above the lowest of these (kcal/mol)
O=C(Cc1cccs1)O/N=C/CCl	0.0
O=C(Cc1cccs1)O/N=C\CCl	0.3

C11H12ClNO2 (±0.7 kcal/mol)

isomer	enthalpy above the lowest of these (kcal/mol)
CC(=O)N[C@H]1CCOc2ccc(Cl)cc21	0.0
CN(C)C(=O)CC(=O)c1ccc(Cl)cc1	7.1
C=C(C)N[C@H](C(=O)O)c1ccc(Cl)cc1	7.8
O=C(Cl)c1nccc2c1CC[C@H]2CCO	9.4
NCC(=O)CCC(=O)c1ccc(Cl)cc1	10.8
C=CC[C@H](Nc1ccc(Cl)cc1)C(=O)O	13.1
O=C(O)[C@H](Nc1ccc(Cl)cc1)C1CC1	20.1
O=C(O)[C@H](NC1CC1)c1ccc(Cl)cc1	23.5
COc1ccc([C@H]2NC(=O)[C@@H]2CCl)cc1	24.6
N#CCCOCOCc1ccc(Cl)cc1	33.1
N=C(Cc1ccc(Cl)cc1)OC[C@H]1CO1	45.4
Cc1c(C#CCl)cc([C@H](N)O)c(C)c1O	50.7